## Calculated bond strengths of COc1ccc(CCl)[nH]1 (isolated molecules, 298.15 K, from a machine-learned potential, ±2 kJ/mol)

{"bond": "C-O", "radicals_formed": "[CH3] + [O]c1ccc(CCl)[nH]1", "bond_dissociation_enthalpy_kj_per_mol": 197.5}
{"bond": "C-O", "radicals_formed": "C[O] + ClCc1cc[c][nH]1", "bond_dissociation_enthalpy_kj_per_mol": 450.3}
{"bond": "C-C", "radicals_formed": "COc1cc[c][nH]1 + [CH2]Cl", "bond_dissociation_enthalpy_kj_per_mol": 460.0}
{"bond": "C-Cl", "radicals_formed": "[CH2]c1ccc(OC)[nH]1 + [Cl]", "bond_dissociation_enthalpy_kj_per_mol": 287.8}
{"bond": "C-H", "radicals_formed": "[CH2]Oc1ccc(CCl)[nH]1 + [H]", "bond_dissociation_enthalpy_kj_per_mol": 412.7}
{"bond": "C-H", "radicals_formed": "COc1[c]cc(CCl)[nH]1 + [H]", "bond_dissociation_enthalpy_kj_per_mol": 503.5}
{"bond": "C-H", "radicals_formed": "COc1c[c]c(CCl)[nH]1 + [H]", "bond_dissociation_enthalpy_kj_per_mol": 499.3}
{"bond": "C-H", "radicals_formed": "COc1ccc([CH]Cl)[nH]1 + [H]", "bond_dissociation_enthalpy_kj_per_mol": 349.8}
{"bond": "N-H", "radicals_formed": "COC1=CC=C(CCl)[N]1 + [H]", "bond_dissociation_enthalpy_kj_per_mol": 336.9}